Conformers, calculated (isolated molecules, atoms numbered as in the SMILES, hydrogens last, ±0.1 kcal/mol)

C=C/C=C/C=C/Br

{"conformer": "1", "shape": "C1-C2-C3-C4 -180°; C3-C4-C5-C6 180°", "delta_e_kcal_per_mol": 0.00}
{"conformer": "2", "shape": "C1-C2-C3-C4 -180°; C3-C4-C5-C6 -33°", "delta_e_kcal_per_mol": 3.08}
{"conformer": "3", "shape": "C1-C2-C3-C4 -32°; C3-C4-C5-C6 -35°", "delta_e_kcal_per_mol": 5.99}
{"conformer": "4", "shape": "C1-C2-C3-C4 32°; C3-C4-C5-C6 -33°", "delta_e_kcal_per_mol": 6.48}

C=C/C=C/C=C\Br

{"conformer": "1", "shape": "C1-C2-C3-C4 -180°; C3-C4-C5-C6 180°", "delta_e_kcal_per_mol": 0.00}
{"conformer": "2", "shape": "C1-C2-C3-C4 -28°; C3-C4-C5-C6 -179°", "delta_e_kcal_per_mol": 3.08}
{"conformer": "3", "shape": "C1-C2-C3-C4 -180°; C3-C4-C5-C6 20°", "delta_e_kcal_per_mol": 4.06}
{"conformer": "4", "shape": "C1-C2-C3-C4 -33°; C3-C4-C5-C6 -28°", "delta_e_kcal_per_mol": 7.21}